A distorted molecule, calculated positions (Å) and forces (eV/Å, ±0.009). Atoms in the order of the SMILES, hydrogens last

# Oc1cc(Br)on1

Energy above the relaxed shape: 0.23 eV

atom x y z Fx Fy Fz
O1 0.99 -1.77 -0.48 0.61 -0.78 0.49
C2 0.34 -0.63 -0.35 0.13 -0.69 0.22
C3 0.17 0.02 0.88 -2.30 2.99 -3.13
C4 -0.58 1.12 0.44 1.04 -1.33 0.89
Br5 -1.30 2.53 1.37 -0.12 0.37 0.33
O6 -0.82 1.13 -0.87 0.51 -1.40 -0.04
N7 -0.23 -0.09 -1.38 -0.61 1.47 -0.56
H8 0.98 -2.06 -1.38 -0.07 -0.04 -0.50
H9 0.50 -0.20 1.81 0.81 -0.59 2.29